# Effects of one substituent (calculated, gas phase, 298.15 K, ±3 kJ/mol)

## Bond dissociation enthalpy

{"substituent": "methylthio", "molecule": "CSc1nc2ccc(C(F)(F)F)cc2[nH]1", "product": "CSc1nc2ccc(C(F)(F)F)[c]c2[nH]1 + [H]", "bond_dissociation_enthalpy_kj_per_mol": 481.4}
{"substituent": "hydroxymethyl", "molecule": "OCc1nc2ccc(C(F)(F)F)cc2[nH]1", "product": "OCc1nc2ccc(C(F)(F)F)[c]c2[nH]1 + [H]", "bond_dissociation_enthalpy_kj_per_mol": 480.6}
{"substituent": "ethynyl", "molecule": "C#Cc1nc2ccc(C(F)(F)F)cc2[nH]1", "product": "C#Cc1nc2ccc(C(F)(F)F)[c]c2[nH]1 + [H]", "bond_dissociation_enthalpy_kj_per_mol": 481.8}
{"substituent": "bromo", "molecule": "FC(F)(F)c1ccc2nc(Br)[nH]c2c1", "product": "FC(F)(F)c1[c]c2[nH]c(Br)nc2cc1 + [H]", "bond_dissociation_enthalpy_kj_per_mol": 482.3}
{"substituent": "methoxycarbonyl", "molecule": "COC(=O)c1nc2ccc(C(F)(F)F)cc2[nH]1", "product": "COC(=O)c1nc2ccc(C(F)(F)F)[c]c2[nH]1 + [H]", "bond_dissociation_enthalpy_kj_per_mol": 482.5}

{"substituent": "hydroxy", "molecule": "COC(=O)c1ccc2ccc(O)nc2c1", "product": "COC(=O)c1c[c]c2ccc(O)nc2c1 + [H]", "bond_dissociation_enthalpy_kj_per_mol": 473.4}
{"substituent": "ethyl", "molecule": "CCc1ccc2ccc(C(=O)OC)cc2n1", "product": "CCc1ccc2[c]cc(C(=O)OC)cc2n1 + [H]", "bond_dissociation_enthalpy_kj_per_mol": 472.8}
{"substituent": "methylsulfonyl", "molecule": "COC(=O)c1ccc2ccc(S(C)(=O)=O)nc2c1", "product": "COC(=O)c1c[c]c2ccc(S(C)(=O)=O)nc2c1 + [H]", "bond_dissociation_enthalpy_kj_per_mol": 475.0}
{"substituent": "mercapto", "molecule": "COC(=O)c1ccc2ccc(S)nc2c1", "product": "COC(=O)c1c[c]c2ccc(S)nc2c1 + [H]", "bond_dissociation_enthalpy_kj_per_mol": 473.5}
{"substituent": "chloro", "molecule": "COC(=O)c1ccc2ccc(Cl)nc2c1", "product": "COC(=O)c1c[c]c2ccc(Cl)nc2c1 + [H]", "bond_dissociation_enthalpy_kj_per_mol": 474.2}

## Deprotonation enthalpy

{"substituent": "isopropyl", "molecule": "CC(C)c1cc(C(N)=O)[nH]n1", "product": "CC(C)c1cc(C(N)=O)[n-]n1", "deprotonation_enthalpy_kj_per_mol": 1425.1}
{"substituent": "H", "molecule": "NC(=O)c1ccn[nH]1", "product": "NC(=O)c1ccn[n-]1", "deprotonation_enthalpy_kj_per_mol": 1424.4}
{"substituent": "carboxymethyl", "molecule": "NC(=O)c1cc(CC(=O)O)n[nH]1", "product": "NC(=O)c1cc(CC(=O)O)n[n-]1", "deprotonation_enthalpy_kj_per_mol": 1355.0}
{"substituent": "methylthio", "molecule": "CSc1cc(C(N)=O)[nH]n1", "product": "CSc1cc(C(N)=O)[n-]n1", "deprotonation_enthalpy_kj_per_mol": 1405.1}
{"substituent": "acetoxy", "molecule": "CC(=O)Oc1cc(C(N)=O)[nH]n1", "product": "CC(=O)Oc1cc(C(N)=O)[n-]n1", "deprotonation_enthalpy_kj_per_mol": 1407.1}